**Geometry (computed, isolated molecules, Å, at the energy minimum)**

18
C5H8N2O3
H -1.5498 3.2943 0.6226
H 1.0652 -1.9559 -1.3637
C -0.2479 -0.3916 0.2560
H 2.8007 -1.9968 -1.4987
H 0.4335 -2.0489 1.3676
O -0.7836 -1.1489 -0.7060
H -0.1700 1.4507 1.2705
C 0.8157 -1.0774 1.0478
H -2.7045 3.2013 -0.6665
C -0.6355 0.8851 0.4791
N -2.0242 2.7589 -0.0773
O 3.1936 -1.0605 0.7804
O -2.2253 0.8611 -1.2703
H -1.4599 -0.5689 -1.1543
C -1.6723 1.4835 -0.3510
H 1.0742 -0.4945 1.9253
C 2.1161 -1.3179 0.2823
N 1.9740 -1.8737 -0.9440
SMILES: NC(=O)/C=C(\O)CC(N)=O

16
C5H7NO3
O 1.4153 -0.9059 1.3737
H 0.7162 1.4707 1.4639
H -1.5945 3.5107 -0.3103
C 0.4865 -0.3749 0.5545
H 0.2312 -2.9682 -1.8057
N -0.9656 2.9563 0.2398
C 0.6524 -2.4439 -0.9341
H -0.3092 3.4115 0.8428
H -1.0578 -1.7514 0.0320
O -1.5795 1.1262 -0.9176
H 1.7390 -1.7289 0.9699
C -0.1720 -1.2982 -0.4309
H -0.5721 -0.7282 -1.2678
C 0.1714 0.9237 0.7064
C -0.8548 1.6330 -0.0699
O 1.6937 -2.8324 -0.4466
SMILES: NC(=O)/C=C(/O)CC=O

16
C5H7NO3
C -0.6343 -0.1711 0.0377
H -0.1651 -1.9542 -0.2220
C 1.4387 -0.6855 -1.1226
O 1.2665 -1.9096 -1.0373
H -2.6414 0.3955 0.3285
N 2.5356 -0.1864 -1.7366
H 2.7293 0.7954 -1.7423
H -1.5087 1.7682 0.3500
H -1.5602 -0.3695 2.5781
C 0.4824 0.2733 -0.5854
C -1.6527 0.7340 0.6491
H 0.6548 1.3338 -0.6760
C -1.6151 0.6487 2.1604
H 3.2340 -0.8314 -2.0561
O -1.6461 1.6190 2.8743
O -0.9178 -1.4602 0.2003
SMILES: NC(=O)/C=C(\O)CC=O

15
C4H7NO3
H 2.4347 1.2200 -0.3415
H 0.9466 -1.5282 -0.3647
H -2.8105 0.7964 1.5920
H 0.6316 -0.6108 -1.8186
C -0.5045 0.7400 0.4974
H -0.7080 1.6453 1.0518
N -2.7218 0.0108 0.9785
O 2.5649 -0.4596 -1.1602
H -3.4460 -0.6822 0.9562
O -1.4125 -1.3056 -0.3029
C 1.1707 -0.5971 -0.8750
C 0.7144 0.5871 -0.0460
H 3.0483 -1.0873 -0.6231
C -1.5477 -0.2749 0.3463
O 1.6399 1.5461 0.1097
SMILES: NC(=O)/C=C(/O)CO